**Conformers, calculated (gas phase, atoms numbered as in the SMILES, hydrogens last, ±0.004 eV)**

N#CCCC(=O)/N=C/Br:

| conformer | shape | ΔE (eV) |
| --- | --- | --- |
| 1 | C2-C3-C4-C5 -69°; C3-C4-C5-O6 -17°; C4-C5-N7-C8 -134° | 0.000 |
| 2 | C2-C3-C4-C5 56°; C3-C4-C5-O6 -146°; C4-C5-N7-C8 -124° | 0.011 |
| 3 | C2-C3-C4-C5 180°; C3-C4-C5-O6 0°; C4-C5-N7-C8 -180° | 0.041 |
| 4 | C2-C3-C4-C5 179°; C3-C4-C5-O6 105°; C4-C5-N7-C8 -137° | 0.064 |

COOCCCC#N:

| conformer | shape | ΔE (eV) |
| --- | --- | --- |
| 1 | C1-O2-O3-C4 -154°; O2-O3-C4-C5 -65°; O3-C4-C5-C6 -54°; C4-C5-C6-C7 -63° | 0.000 |
| 2 | C1-O2-O3-C4 -126°; O2-O3-C4-C5 -66°; O3-C4-C5-C6 -57°; C4-C5-C6-C7 -63° | 0.002 |
| 3 | C1-O2-O3-C4 -107°; O2-O3-C4-C5 173°; O3-C4-C5-C6 -58°; C4-C5-C6-C7 -55° | 0.015 |
| 4 | C1-O2-O3-C4 -159°; O2-O3-C4-C5 -64°; O3-C4-C5-C6 -53°; C4-C5-C6-C7 -178° | 0.027 |
| 5 | C1-O2-O3-C4 125°; O2-O3-C4-C5 65°; O3-C4-C5-C6 54°; C4-C5-C6-C7 179° | 0.030 |

O=C(Nc1ccccc1)c1nn[nH]n1:

| conformer | shape | ΔE (eV) |
| --- | --- | --- |
| 1 | O1-C2-N3-C4 -1°; C2-N3-C4-C5 -179°; O1-C2-C10-N11 179°; hydrogen bond N3-H···N11 2.22 Å | 0.000 |
| 2 | O1-C2-N3-C4 -1°; C2-N3-C4-C5 1°; O1-C2-C10-N11 0° | 0.083 |

CSC/N=C\c1ccc(Cl)cc1:

| conformer | shape | ΔE (eV) |
| --- | --- | --- |
| 1 | C1-S2-C3-N4 62°; S2-C3-N4-C5 103°; N4-C5-C6-C7 137° | 0.000 |
| 2 | C1-S2-C3-N4 64°; S2-C3-N4-C5 138°; N4-C5-C6-C7 42° | 0.048 |
| 3 | C1-S2-C3-N4 69°; S2-C3-N4-C5 -114°; N4-C5-C6-C7 129° | 0.064 |
| 4 | C1-S2-C3-N4 179°; S2-C3-N4-C5 103°; N4-C5-C6-C7 -42° | 0.073 |

CCCC(=O)NCC(C)C:

| conformer | shape | ΔE (eV) |
| --- | --- | --- |
| 1 | C1-C2-C3-C4 -65°; C2-C3-C4-O5 -39°; C3-C4-N6-C7 179°; C4-N6-C7-C8 105°; N6-C7-C8-C9 -61° | 0.000 |
| 2 | C1-C2-C3-C4 64°; C2-C3-C4-O5 43°; C3-C4-N6-C7 -178°; C4-N6-C7-C8 81°; N6-C7-C8-C9 61° | 0.002 |
| 3 | C1-C2-C3-C4 -180°; C2-C3-C4-O5 1°; C3-C4-N6-C7 -177°; C4-N6-C7-C8 81°; N6-C7-C8-C9 62° | 0.033 |
| 4 | C1-C2-C3-C4 -57°; C2-C3-C4-O5 106°; C3-C4-N6-C7 173°; C4-N6-C7-C8 -78°; N6-C7-C8-C9 176° | 0.034 |

CC(C)[C@@H](N)c1nnc[nH]1:

| conformer | shape | ΔE (eV) |
| --- | --- | --- |
| 1 | C1-C2-C4-N5 -58°; C2-C4-N5-H19 47°; C2-C4-C6-N7 28° | 0.000 |
| 2 | C1-C2-C4-N5 -64°; C2-C4-N5-H19 -47°; C2-C4-C6-N7 84° | 0.007 |
| 3 | C1-C2-C4-N5 -177°; C2-C4-N5-H19 -58°; C2-C4-C6-N7 99° | 0.022 |
| 4 | C1-C2-C4-N5 164°; C2-C4-N5-H19 48°; C2-C4-C6-N7 32° | 0.043 |
| 5 | C1-C2-C4-N5 45°; C2-C4-N5-H19 -64°; C2-C4-C6-N7 15° | 0.062 |